## Conformers (calculated, gas phase, atoms numbered as in the SMILES, hydrogens last, ±0.1 kcal/mol)

### NC[C@H](Oc1cncs1)S[C@H]1CS[C@H]1CCO

conformer: shape, energy above the lowest (kcal/mol)
- 1: H18-N1-C2-C3 67°; N1-C2-C3-O4 -61°; C2-C3-O4-C5 168°; C3-O4-C5-C6 -55°; C2-C3-S10-C11 -148°, 0.00
- 2: H18-N1-C2-C3 73°; N1-C2-C3-O4 -61°; C2-C3-O4-C5 113°; C3-O4-C5-C6 -33°; C2-C3-S10-C11 -166°, 0.25
- 3: H18-N1-C2-C3 -63°; N1-C2-C3-O4 -59°; C2-C3-O4-C5 162°; C3-O4-C5-C6 3°; C2-C3-S10-C11 76°, 1.03
- 4: H18-N1-C2-C3 53°; N1-C2-C3-O4 -60°; C2-C3-O4-C5 160°; C3-O4-C5-C6 -178°; C2-C3-S10-C11 61°, 1.71
- 5: H18-N1-C2-C3 -55°; N1-C2-C3-O4 61°; C2-C3-O4-C5 90°; C3-O4-C5-C6 -11°; C2-C3-S10-C11 -173°, 2.37

### NC[C@H](Oc1cncs1)S[C@H]1CS[C@@H]1CCO

- 1: H18-N1-C2-C3 82°; N1-C2-C3-O4 -153°; C2-C3-O4-C5 -58°; C3-O4-C5-C6 -17°; C2-C3-S10-C11 -140°; hydrogen bond O17-H···N1 2.02 Å, 0.00
- 2: H18-N1-C2-C3 65°; N1-C2-C3-O4 -176°; C2-C3-O4-C5 164°; C3-O4-C5-C6 2°; C2-C3-S10-C11 75°, 0.41
- 3: H18-N1-C2-C3 -58°; N1-C2-C3-O4 64°; C2-C3-O4-C5 165°; C3-O4-C5-C6 1°; C2-C3-S10-C11 93°, 2.15
- 4: H18-N1-C2-C3 68°; N1-C2-C3-O4 -62°; C2-C3-O4-C5 154°; C3-O4-C5-C6 -143°; C2-C3-S10-C11 75°, 2.19
- 5: H18-N1-C2-C3 -170°; N1-C2-C3-O4 -61°; C2-C3-O4-C5 122°; C3-O4-C5-C6 -45°; C2-C3-S10-C11 -177°, 2.26

### NC[C@H](Oc1cncs1)S[C@@H]1CS[C@H]1CCO

- 1: H18-N1-C2-C3 68°; N1-C2-C3-O4 -62°; C2-C3-O4-C5 163°; C3-O4-C5-C6 2°; C2-C3-S10-C11 69°, 0.00
- 2: H18-N1-C2-C3 170°; N1-C2-C3-O4 60°; C2-C3-O4-C5 167°; C3-O4-C5-C6 171°; C2-C3-S10-C11 76°, 0.87
- 3: H18-N1-C2-C3 64°; N1-C2-C3-O4 -169°; C2-C3-O4-C5 -77°; C3-O4-C5-C6 -95°; C2-C3-S10-C11 37°; hydrogen bond O17-H···N7 2.09 Å, 2.15
- 4: H18-N1-C2-C3 68°; N1-C2-C3-O4 -55°; C2-C3-O4-C5 -58°; C3-O4-C5-C6 -17°; C2-C3-S10-C11 -179°, 3.57
- 5: H18-N1-C2-C3 60°; N1-C2-C3-O4 -161°; C2-C3-O4-C5 -64°; C3-O4-C5-C6 -5°; C2-C3-S10-C11 -174°, 3.98

### NC[C@H](Oc1cncs1)S[C@@H]1CS[C@@H]1CCO

- 1: H18-N1-C2-C3 174°; N1-C2-C3-O4 -173°; C2-C3-O4-C5 177°; C3-O4-C5-C6 132°; C2-C3-S10-C11 66°, 0.00
- 2: H18-N1-C2-C3 -56°; N1-C2-C3-O4 -170°; C2-C3-O4-C5 87°; C3-O4-C5-C6 -9°; C2-C3-S10-C11 -169°, 1.78
- 3: H18-N1-C2-C3 171°; N1-C2-C3-O4 -163°; C2-C3-O4-C5 -53°; C3-O4-C5-C6 -83°; C2-C3-S10-C11 -160°, 1.80
- 4: H18-N1-C2-C3 -63°; N1-C2-C3-O4 -62°; C2-C3-O4-C5 158°; C3-O4-C5-C6 7°; C2-C3-S10-C11 -80°, 3.82